Calculated conformers of C#CC[C@H](C=C)OC/C=C/[C@H]1CO1 (gas phase, atoms numbered as in the SMILES, hydrogens last, ±0.1 kcal/mol)

{"conformer": "1", "shape": "C2-C3-C4-C5 -65°; C3-C4-C5-C6 121°; C3-C4-O7-C8 -165°; C4-O7-C8-C9 82°; O7-C8-C9-C10 8°", "energy_above_the_lowest_kcal_per_mol": 0.00}
{"conformer": "2", "shape": "C2-C3-C4-C5 58°; C3-C4-C5-C6 118°; C3-C4-O7-C8 -169°; C4-O7-C8-C9 180°; O7-C8-C9-C10 2°", "energy_above_the_lowest_kcal_per_mol": 0.19}
{"conformer": "3", "shape": "C2-C3-C4-C5 -61°; C3-C4-C5-C6 -109°; C3-C4-O7-C8 -157°; C4-O7-C8-C9 84°; O7-C8-C9-C10 6°", "energy_above_the_lowest_kcal_per_mol": 0.28}
{"conformer": "4", "shape": "C2-C3-C4-C5 -60°; C3-C4-C5-C6 -109°; C3-C4-O7-C8 -157°; C4-O7-C8-C9 -172°; O7-C8-C9-C10 -122°", "energy_above_the_lowest_kcal_per_mol": 0.63}